Calculated positions (Å) and forces (meV/Å, ±9), distorted molecules. Atoms in the order of the SMILES, hydrogens last

NC=C=CCc1ccc(C(F)(F)F)cc1:

Energy above the relaxed shape: 4451 meV

25
positions, forces
N -2.998 -1.077 -1.246 -1960 3074 -2647
C -2.796 -0.770 0.070 -783 2190 -851
C -2.040 -1.326 0.923 1006 -1397 439
C -1.262 -2.077 1.598 2524 -1739 2734
C 0.407 -1.817 1.807 -5350 999 730
C 0.669 -0.690 0.862 1653 2679 3974
C 1.165 -0.843 -0.397 -56 -2020 -2365
C 1.478 0.290 -1.295 1013 -5755 -570
C 1.436 1.507 -0.777 -157 2989 2066
C 1.813 2.707 -1.583 3043 -2116 -2221
F 0.785 3.339 -2.061 -527 1408 368
F 2.747 3.481 -0.978 -1587 129 -172
F 2.506 2.259 -2.743 -803 554 1220
C 1.073 1.789 0.552 -1464 -7663 1742
C 0.655 0.628 1.524 5667 -228 -16709
H -3.162 -0.239 -1.877 110 -1460 1575
H -2.635 -1.769 -1.842 1015 -1283 544
H -3.226 0.158 0.438 -498 -41 -572
H -1.658 -2.928 2.223 476 837 -716
H 0.423 -1.721 2.935 668 641 -1478
H 0.702 -2.767 1.568 1601 -2100 -894
H 1.201 -2.051 -0.656 233 3496 -142
H 1.972 0.045 -2.295 -1124 584 1520
H 0.902 2.720 0.827 -305 4158 1461
H 0.309 0.779 2.329 -4396 2065 10964

O=C(/C=C(/O)c1cccs1)COc1ccccc1:

Energy above the relaxed shape: 481 meV

30
positions, forces
O -0.991 1.824 -0.746 114 -868 -343
C -0.741 0.660 -1.085 377 2058 969
C 0.589 0.078 -1.106 -1176 -2271 -505
C 1.784 0.657 -1.039 -90 951 -40
O 2.845 -0.109 -1.341 616 -133 118
C 2.057 2.053 -0.764 470 1084 686
C 1.498 2.945 0.149 -637 -1170 -674
C 2.117 4.190 0.157 846 907 397
C 3.211 4.270 -0.680 -628 -252 300
S 3.431 2.815 -1.515 -25 -413 -335
C -1.891 -0.187 -1.515 -1286 -934 560
O -1.693 -1.573 -1.304 193 -713 102
C -1.685 -2.080 -0.012 -322 1371 -1269
C -1.886 -1.297 1.102 -394 2753 -52
C -1.853 -1.801 2.375 155 -1914 571
C -1.614 -3.186 2.534 423 165 -1407
C -1.372 -4.004 1.397 -1344 3985 -249
C -1.481 -3.413 0.105 1082 -2671 892
H 0.613 -1.015 -1.325 6 965 191
H 3.620 0.358 -1.014 235 -195 -94
H 0.611 2.702 0.718 209 -6 -32
H 1.838 4.988 0.839 -38 -81 -274
H 3.867 5.094 -0.869 104 207 23
H -2.004 -0.083 -2.598 -155 42 154
H -2.835 0.103 -0.982 897 246 -652
H -2.062 -0.199 0.979 187 -1116 104
H -2.017 -1.195 3.256 15 127 -214
H -1.540 -3.614 3.504 -49 -239 627
H -1.212 -5.007 1.512 484 -2305 166
H -1.271 -4.035 -0.772 -265 418 280

COCC(=O)/C=C/[C@@H](O)OC:

Energy above the relaxed shape: 324 meV

23
positions, forces
C 0.128 3.759 -1.872 -619 1235 -2140
O 0.180 2.552 -1.254 1852 -1381 1772
C 1.415 2.458 -0.500 -2003 76 1087
C 1.512 1.166 0.254 840 -1379 146
O 2.608 0.859 0.725 -1272 329 -293
C 0.301 0.274 0.332 1117 1283 -241
C 0.394 -0.938 0.822 142 -1462 1271
C -0.755 -1.898 1.000 361 705 -1103
O -1.854 -1.484 0.238 -951 -269 1086
O -0.288 -3.160 0.634 107 -180 175
C -1.210 -4.193 0.965 319 -388 -1408
H 0.117 4.617 -1.218 17 229 535
H 0.921 3.918 -2.621 131 -166 310
H -0.792 3.742 -2.448 -199 295 6
H 2.279 2.532 -1.100 895 246 -957
H 1.458 3.231 0.295 -97 10 -532
H -0.600 0.666 -0.052 -843 313 -337
H 1.319 -1.285 1.259 274 41 -164
H -1.089 -1.891 2.038 -153 -44 82
H -1.624 -1.397 -0.676 516 -25 -648
H -0.757 -5.159 0.662 -129 696 435
H -2.114 -4.070 0.367 -124 -2 237
H -1.435 -4.160 2.011 -181 -161 682

N=C(Cc1ccc(F)cc1)OCCO:

Energy above the relaxed shape: 6023 meV

26
positions, forces
N -0.160 1.134 -0.809 -5193 7141 8609
C -0.303 0.937 0.572 1346 -1386 -5163
C 0.203 -0.253 1.418 -1877 -2060 -5342
C 0.739 -1.383 0.486 4301 1666 1094
C 2.145 -1.501 0.168 2099 8716 4911
C 2.927 -2.171 -0.623 1149 -4885 -2910
C 2.093 -3.178 -1.084 262 -1519 -2650
F 2.544 -4.032 -1.993 1156 -1085 -772
C 0.753 -3.288 -0.917 -1698 -40 -684
C 0.092 -2.337 -0.168 -2469 -1194 705
O -0.954 1.683 1.373 -423 2672 2087
C -1.333 2.996 0.983 -1772 -3168 -6020
C -2.522 2.895 -0.131 -2233 4266 5005
O -2.302 3.030 -1.490 3842 -5704 1083
H 0.230 0.389 -1.065 4336 -7635 -3295
H -0.662 -0.653 1.891 -786 -175 617
H 0.813 0.143 2.109 2598 896 2323
H 2.931 -0.668 0.511 -2472 -785 518
H 4.051 -2.199 -0.921 -2311 643 1021
H 0.103 -3.934 -1.539 1094 25 586
H -0.947 -2.444 0.035 -932 -134 -393
H -1.592 3.669 1.664 -1569 1440 4004
H -0.675 3.541 0.422 3075 552 -1313
H -2.938 3.919 0.016 -486 -518 876
H -3.242 2.234 0.487 458 -95 -2296
H -1.545 2.207 -1.347 -1494 2363 -2602

CN(C)C[C@@H](CC=O)c1ccccc1:

Energy above the relaxed shape: 8697 meV

31
positions, forces
C 2.327 -0.530 2.366 -6138 105 -8128
N 0.736 -0.370 2.372 -5 795 1500
C 0.605 0.508 3.643 -6734 -7137 -1488
C 0.079 0.327 1.227 3311 2527 -1376
C 0.146 -0.400 -0.174 5314 6277 314
C -0.396 -1.565 -0.057 -10696 -11533 5683
C -0.256 -2.752 -0.871 484 980 -1133
O 0.595 -2.716 -1.695 2825 -529 -2675
C -0.464 0.406 -1.427 3558 -3734 9470
C -1.591 0.947 -1.116 -6968 3188 -982
C -2.168 1.731 -2.251 -2933 -1299 6484
C -1.414 2.065 -3.240 2799 -1755 -4963
C -0.155 1.305 -3.395 -2010 3500 2370
C 0.438 0.752 -2.285 2524 -949 -7048
H 2.531 -1.004 3.182 1632 -2485 4702
H 2.439 0.495 2.248 2326 1564 -374
H 2.305 -1.207 1.414 1579 1403 1676
H 0.953 -0.289 4.356 -197 1959 165
H 0.985 1.426 3.515 1566 3364 123
H -0.752 0.479 3.674 4097 745 631
H 0.687 1.348 0.965 -1337 -1666 822
H -0.939 0.625 1.469 38 -276 373
H 1.219 -0.839 -0.146 -429 2176 -1354
H -0.364 -2.052 1.018 700 904 -1214
H -1.587 -1.618 0.052 1364 869 -427
H -0.882 -3.625 -0.958 -1051 -333 1296
H -2.229 0.870 -0.138 1487 -369 -2172
H -3.225 2.002 -2.132 557 340 -207
H -1.874 2.495 -4.144 557 137 522
H 0.337 1.549 -4.227 2153 429 -3239
H 1.337 0.130 -2.472 -374 802 648

C[C@@H](CN)OC(=O)CC(N)=O:

Energy above the relaxed shape: 442 meV

23
positions, forces
C 2.548 0.638 0.307 -841 -71 -1832
C 1.185 0.969 -0.265 -713 -120 214
C 0.863 0.305 -1.601 2025 896 -373
N 0.845 -1.145 -1.476 -1992 1391 211
O 0.212 0.518 0.738 -529 1096 -771
C -1.067 1.101 0.616 1911 -2774 1278
O -1.353 1.924 -0.174 -398 1382 -1023
C -1.946 0.366 1.576 -1441 543 -393
C -2.466 -1.032 1.134 1411 1810 -250
N -1.701 -1.690 0.252 1138 1376 14
O -3.506 -1.420 1.570 -1414 -801 623
H 2.651 1.139 1.212 427 832 1573
H 2.572 -0.409 0.473 271 -1017 298
H 3.333 0.914 -0.393 41 80 46
H 1.040 2.040 -0.385 122 105 -17
H -0.086 0.673 -1.936 -554 -22 -191
H 1.657 0.720 -2.343 -1143 -729 942
H 1.737 -1.487 -1.349 2169 -929 264
H 0.477 -1.518 -2.316 -272 -596 -748
H -2.832 0.984 1.753 70 -279 -152
H -1.476 0.256 2.524 625 -223 649
H -0.760 -1.402 -0.024 -398 -82 152
H -1.973 -2.601 0.074 -517 -1869 -512

CC#CNC(=S)Nc1ccc(C)cc1:

Energy above the relaxed shape: 947 meV

26
positions, forces
C 4.684 -0.790 -1.637 -5 -14 19
C 3.440 -1.549 -1.541 37 15 -14
C 2.428 -2.203 -1.472 30 -71 -32
N 1.265 -2.875 -1.363 1215 237 -267
C 0.094 -2.358 -0.832 7482 5413 -272
S -1.084 -3.217 -0.793 -9373 -6579 393
N 0.233 -1.083 -0.423 599 950 182
C -0.679 -0.173 0.149 149 -186 -121
C -1.941 -0.502 0.634 -66 19 33
C -2.736 0.496 1.191 14 -13 6
C -2.311 1.817 1.288 -15 5 -7
C -3.176 2.869 1.923 9 18 -10
C -1.043 2.127 0.798 18 -45 -4
C -0.238 1.149 0.236 -33 86 26
H 5.318 -1.210 -2.415 -1 3 -1
H 5.235 -0.812 -0.698 15 6 1
H 4.483 0.247 -1.895 1 16 -10
H 1.190 -3.826 -1.679 35 38 1
H 1.150 -0.691 -0.589 -56 43 29
H -2.297 -1.516 0.572 -18 70 29
H -3.717 0.227 1.560 -14 0 3
H -4.231 2.650 1.777 -7 -3 5
H -2.971 3.852 1.501 -5 -7 3
H -2.994 2.927 2.997 -3 0 8
H -0.681 3.145 0.850 1 6 0
H 0.741 1.412 -0.146 -10 -6 1